## Geometry of N#CCC(=C=O)B(O)O, C4H4BNO3 (computed, isolated molecules, Å, at the energy minimum)

Rotational constants (GHz): 2.176, 1.311, 0.857

13
N#CCC(=C=O)B(O)O
N -1.0180 1.1601 2.5146
C -0.3750 1.3093 1.5649
C 0.4621 1.3881 0.3652
C 0.1501 0.2501 -0.5912
C 0.0724 0.5237 -1.8819
O -0.0044 0.7482 -3.0125
B -0.0701 -1.2385 -0.2070
O -0.2536 -1.6806 1.0658
O -0.0767 -2.1427 -1.2266
H 0.3015 2.3597 -0.0990
H 1.5014 1.3545 0.6947
H -0.4031 -1.0052 1.7316
H -0.2866 -3.0266 -0.9185